Bond lengths and angles of C#COCC1CCC1, computed (isolated molecules, atoms numbered as in the SMILES, hydrogens last):

bond	length (Å)
C1#C2	1.204
C2-O3	1.300
O3-C4	1.448
C4-C5	1.502
C5-C6	1.545
C6-C7	1.545
C7-C8	1.545
C8-C5	1.545

angle	value (degrees)
C1-C2-O3	179.2
C2-O3-C4	113.4
O3-C4-C5	108.3
C4-C5-C6	119.5
C4-C5-C8	119.6
C6-C5-C8	88.4
C5-C6-C7	88.0
C6-C7-C8	88.4
C7-C8-C5	88.0